Calculated positions (Å), relaxed molecules. Atoms in no particular order

atom x y z
H1 -0.165 2.340 -1.836
H2 0.159 -2.067 3.278
C3 0.017 -1.003 3.444
C4 0.055 -0.672 1.006
H5 0.204 -1.739 0.874
H6 0.252 -1.414 -3.860
C7 -0.056 1.681 -5.129
C8 -0.013 0.138 -0.185
H9 1.140 -1.262 7.061
H10 -1.227 -1.538 6.997
C11 -0.096 1.760 -2.746
C12 -0.053 -0.178 2.258
H13 0.157 -0.235 -6.048
Si14 0.006 -1.634 6.190
H15 -0.226 0.536 4.829
C16 0.104 -0.372 -1.426
C17 0.048 0.368 -2.684
H18 -0.200 0.888 2.399
H19 -0.168 1.201 -0.040
C20 -0.150 2.423 -3.963
H21 -0.259 3.495 -4.019
C22 0.139 -0.338 -3.887
C23 -0.084 -0.535 4.705
C24 0.088 0.308 -5.117
F25 -0.107 2.322 -6.308
H26 0.252 -1.443 -1.521
H27 0.182 -3.026 5.730

Bonds of each atom but hydrogen, with their lengths:
C3: H2 1.086, C12 1.446, C23 1.349
C4: H5 1.085, C8 1.442, C12 1.350
C7: C20 1.385, C24 1.381, F25 1.343
C8: C4 1.442, C16 1.347, H19 1.084
C11: H1 1.081, C17 1.401, C20 1.387
C12: C3 1.446, C4 1.350, H18 1.085
Si14: H9 1.477, H10 1.477, C23 1.850, H27 1.477
C16: C8 1.347, C17 1.461, H26 1.085
C17: C11 1.401, C16 1.461, C22 1.398
C20: C7 1.385, C11 1.387, H21 1.079
C22: H6 1.082, C17 1.398, C24 1.390
C23: C3 1.349, Si14 1.850, H15 1.087
C24: C7 1.381, H13 1.080, C22 1.390
F25: C7 1.343

Double bonds: C3=C23, C4=C12, C8=C16
Aromatic bonds: C7:C20, C7:C24, C11:C17, C11:C20, C17:C22, C22:C24

SMILES: Fc1ccc(/C=C/C=C/C=C/[SiH3])cc1

Atoms in the order of the SMILES: F25, C7, C20, C11, C17, C16, C8, C4, C12, C3, C23, Si14, C22, C24


atom x y z
N1 3.757 -0.334 4.760
C2 1.279 1.581 1.086
H3 -0.085 1.794 -1.110
C4 1.963 1.360 2.274
H5 -2.301 1.927 -1.550
N6 -0.239 -1.200 -2.245
H7 -3.836 1.005 -1.226
C8 1.641 -0.702 0.432
H9 2.092 2.156 2.993
H10 1.106 0.816 -1.964
C11 0.385 0.811 -1.148
C12 -1.172 -2.267 -2.583
H13 2.738 -1.913 1.826
H14 -2.563 -1.076 -0.897
H15 -2.960 0.363 1.046
H16 -1.383 -2.899 -1.717
H17 0.874 2.563 0.882
C18 -1.981 -0.169 -0.865
C19 2.325 -0.938 1.615
C20 1.108 0.558 0.155
H21 -1.437 1.299 0.721
H22 1.517 -1.497 -0.291
C23 -2.781 1.110 -1.031
H24 -0.722 -2.889 -3.351
H25 -2.120 -1.881 -2.962
C26 -0.629 -0.263 -1.471
C27 -2.259 0.732 0.314
C28 3.190 -0.143 3.768
C29 2.486 0.095 2.541

Bonds of each atom but hydrogen, with their lengths:
N1: C28 1.158
C2: C4 1.389, H17 1.082, C20 1.394
C4: C2 1.389, H9 1.080, C29 1.395
N6: C12 1.457, C26 1.276
C8: C19 1.387, C20 1.396, H22 1.082
C11: H3 1.090, H10 1.089, C20 1.511, C26 1.512
C12: N6 1.457, H16 1.093, H24 1.086, H25 1.091
C18: H14 1.078, C23 1.518, C26 1.485, C27 1.510
C19: C8 1.387, H13 1.080, C29 1.397
C20: C2 1.394, C8 1.396, C11 1.511
C23: H5 1.080, H7 1.078, C18 1.518, C27 1.491
C26: N6 1.276, C11 1.512, C18 1.485
C27: H15 1.079, C18 1.510, H21 1.078, C23 1.491
C28: N1 1.158, C29 1.434
C29: C4 1.395, C19 1.397, C28 1.434

Double bond: N6=C26
Triple bond: N1#C28
Aromatic bonds: C2:C4, C2:C20, C4:C29, C8:C19, C8:C20, C19:C29

SMILES: C/N=C(/Cc1ccc(C#N)cc1)C1CC1

Atoms in the order of the SMILES: C12, N6, C26, C11, C20, C2, C4, C29, C28, N1, C19, C8, C18, C27, C23